Reaction thermochemistry (calculated, gas phase, 298.15 K, ±3 kJ/mol):

reaction: type | heat of reaction (kJ/mol)
- OB(O)C#Cc1nc(C(F)(F)Cl)ns1 + Cl ⇌ OB(O)C#Cc1nc(C(F)F)ns1 + ClCl: reverse of the chlorination of a saturated carbon | 115